Bond dissociation enthalpy by substituent, calculated (gas phase, 298.15 K, ±2 kJ/mol):

| substituent | molecule | product | bond dissociation enthalpy (kJ/mol) |
| --- | --- | --- | --- |
| 2-hydroxyethyl | NCc1cccc(CCO)c1 | NCc1cc[c]c(CCO)c1 + [H] | 471.6 |
| carboxy | NCc1cccc(C(=O)O)c1 | NCc1cc[c]c(C(=O)O)c1 + [H] | 476.9 |
| acetoxy | CC(=O)Oc1cccc(CN)c1 | CC(=O)Oc1[c]ccc(CN)c1 + [H] | 477.2 |
| cyano | N#Cc1cccc(CN)c1 | N#Cc1[c]ccc(CN)c1 + [H] | 479.7 |
| phosphonooxy | NCc1cccc(OP(=O)(O)O)c1 | NCc1cc[c]c(OP(=O)(O)O)c1 + [H] | 482.2 |